# Electron affinities of radicals, calculated (gas phase, 298.15 K, from a machine-learned potential, ±2 kJ/mol)

radical: anion, electron affinity (kJ/mol)
- CC(C)C1CN([O])CCO1: CC(C)C1CN([O-])CCO1, 73.2
- Cc1cccc2c1[N]C(c1ccccc1)=C2: Cc1cccc2cc(-c3ccccc3)[n-]c12, 254.9
- [CH2]S(=O)(=O)N1CCN(Br)CC1: [CH2-]S(=O)(=O)N1CCN(Br)CC1, 228.8
- N#C[CH]CN(CNCN)c1nsnc1O: N#C[CH-]CN(CNCN)c1nsnc1O, 206.2
- N#CCCN(CNCN)c1nsnc1[O]: N#CCCN(CNCN)c1nsnc1[O-], 285.6
- C=C(C)CC([O])=CC(N)=O: C=C(C)CC([O-])=CC(N)=O, 281.1
- C=C(C)CC(O)=CC([NH])=O: C=C(C)CC(O)=CC([NH-])=O, 316.9
- COC(=O)[CH]SCC(F)(F)F: COC(=O)[CH-]SCC(F)(F)F, 210.1
- O=C([CH]O)OC(=O)Cc1ccc(Cl)cc1: O=C([CH-]O)OC(=O)Cc1ccc(Cl)cc1, 213.9
- O=C([CH]c1ccc(Cl)cc1)OC(=O)CO: O=C([CH-]c1ccc(Cl)cc1)OC(=O)CO, 292.1
- [O]c1nc2ccc(-c3ccccc3)cc2[nH]1: [O-]c1nc2ccc(-c3ccccc3)cc2[nH]1, 270.8
- OC1=Nc2ccc(-c3ccccc3)cc2[N]1: Oc1nc2ccc(-c3ccccc3)cc2[n-]1, 298.9
- CC([CH]C=O)CCc1ccccc1: CC([CH-]C=O)CCc1ccccc1, 196.0
- CC(C)CC=CP([O])(=O)O: CC(C)CC=CP(=O)([O-])O, 407.0